Conformers of CC(=O)C[C@@H](CN)C(C)(C)C (computed, gas phase, atoms numbered as in the SMILES, hydrogens last, machine-learned potential, ±0.1 kcal/mol)

conformer: shape | ΔE (kcal/mol)
1: C1-C2-C4-C5 -150°; C2-C4-C5-C6 80°; C4-C5-C6-N7 -46°; C5-C6-N7-H20 178°; C4-C5-C8-C9 68° | 0.00
2: C1-C2-C4-C5 164°; C2-C4-C5-C6 144°; C4-C5-C6-N7 -64°; C5-C6-N7-H20 176°; C4-C5-C8-C9 165° | 1.12
3: C1-C2-C4-C5 53°; C2-C4-C5-C6 75°; C4-C5-C6-N7 -56°; C5-C6-N7-H20 -163°; C4-C5-C8-C9 -52° | 1.92
4: C1-C2-C4-C5 -135°; C2-C4-C5-C6 -57°; C4-C5-C6-N7 -43°; C5-C6-N7-H20 86°; C4-C5-C8-C9 61° | 2.77